Conformers of C=C(/C=N\[C@]12CCCN[C@H]1OCSC2)c1cccnn1 (computed, isolated molecules, atoms numbered as in the SMILES, hydrogens last, machine-learned potential, ±0.4 kJ/mol)

conformer,shape,ΔE (kJ/mol)
1,C1-C2-C3-N4 -86°; C3-N4-C5-C6 -47°; C1-C2-C15-C16 31°; N4 on C5 axial; C14 on C5 equatorial; O11 on C10 axial; N4 on C5 equatorial; C6 on C5 axial; N9 on C10 equatorial,0.0
2,C1-C2-C3-N4 -85°; C3-N4-C5-C6 -50°; C1-C2-C15-C16 -157°; N4 on C5 axial; C14 on C5 equatorial; O11 on C10 axial; N4 on C5 equatorial; C6 on C5 axial; N9 on C10 equatorial,3.2
3,C1-C2-C3-N4 115°; C3-N4-C5-C6 -38°; C1-C2-C15-C16 143°; N4 on C5 axial; C14 on C5 equatorial; O11 on C10 axial; N4 on C5 equatorial; C6 on C5 axial; N9 on C10 equatorial,5.8
4,C1-C2-C3-N4 83°; C3-N4-C5-C6 164°; C1-C2-C15-C16 -2°; N4 on C5 axial; C14 on C5 equatorial; O11 on C10 axial; N4 on C5 equatorial; C6 on C5 axial; N9 on C10 equatorial; hydrogen bond N9-H···N20 2.25 Å,6.1
5,C1-C2-C3-N4 89°; C3-N4-C5-C6 167°; C1-C2-C15-C16 160°; N4 on C5 axial; C14 on C5 equatorial; O11 on C10 axial; N4 on C5 equatorial; C6 on C5 axial; N9 on C10 equatorial,13.3